# Acidities of CCc1oc(S)cc1CO (computed, isolated molecules, 298.15 K, machine-learned potential, ±0.02 eV)

ion formed: atom; deprotonation enthalpy (eV)
CCc1oc([S-])cc1CO: S; 14.470
CCc1oc(S)cc1C[O-]: O; 15.887